# Bond dissociation enthalpies (computed, isolated molecules, 298.15 K, machine-learned potential, ±0.5 kcal/mol)

## FC(F)(F)C1CCN(S)C1

bond,radicals formed,bond dissociation enthalpy (kcal/mol)
N-S,FC(F)(F)C1CC[N]C1 + [SH],60.2
S-H,FC(F)(F)C1CCN([S])C1 + [H],70.2
C-H,FC(F)(F)C1[CH]N(S)CC1 + [H],91.8
C-H,FC(F)(F)C1C[CH]N(S)C1 + [H],92.9
C-C,F[C](F)F + SN1C[CH]CC1,98.8
C-H,FC(F)(F)C1[CH]CN(S)C1 + [H],99.1
C-H,FC(F)(F)[C]1CCN(S)C1 + [H],99.3
C-F,[F] + F[C](F)C1CCN(S)C1,127.9

## FC(F)(F)C1CCNC1

bond,radicals formed,bond dissociation enthalpy (kcal/mol)
C-H,FC(F)(F)C1[CH]NCC1 + [H],90.2
C-H,FC(F)(F)C1C[CH]NC1 + [H],91.5
N-H,FC(F)(F)C1CC[N]C1 + [H],92.7
C-H,FC(F)(F)C1[CH]CNC1 + [H],98.9
C-H,FC(F)(F)[C]1CCNC1 + [H],99.0
C-C,F[C](F)F + [CH]1CCNC1,99.2
C-F,[F] + F[C](F)C1CCNC1,127.9